# Calculated reaction enthalpies from bond strengths (isolated molecules, 298.15 K, bond dissociation enthalpies in kJ/mol, from a machine-learned potential, ±2 kJ/mol)

O=[N+]([O-])CN=CCCl + S -> O=[N+]([O-])CN=CC(S)Cl + [H][H]
Broken: C-H in O=[N+]([O-])CN=CCCl 364, S-H in S 380
Formed: C-S in O=[N+]([O-])CN=CC(S)Cl 250, H-H in [H][H] 435
ΔH = 744 - 685 = 59 kJ/mol